Relaxed molecules: calculated positions (Å); atoms in no particular order

{"atoms": ["C", "H", "H", "O", "H", "H", "H", "C", "C", "H", "C", "C", "H", "C", "C", "C", "O", "H", "H", "C", "C", "C", "C", "H"],
 "positions": [[-0.043, 0.163, -0.025], [3.087, -0.868, 0.76], [-0.298, -3.187, -0.458], [-4.475, 1.328, -1.368], [-4.512, 2.291, -1.317], [2.064, -3.061, 0.226], [-2.249, -2.324, -0.88], [0.147, -2.227, -0.232], [2.052, -0.927, 0.45], [-0.631, 1.064, -0.09], [-0.637, -1.067, -0.329], [4.182, 1.572, 1.982], [-3.995, -0.977, -1.305], [3.141, 1.589, 1.375], [1.294, 0.235, 0.36], [1.882, 1.604, 0.636], [-2.43, 1.825, -0.623], [2.042, 2.12, -0.314], [1.152, 2.2, 1.187], [1.475, -2.158, 0.153], [-3.232, 0.985, -0.957], [-2.026, -1.271, -0.742], [-3.087, -0.478, -1.001], [5.098, 1.567, 2.518]]}

Bonds of each atom but hydrogen, with their lengths:
C1: H10 1.078, C11 1.399, C15 1.393
O4: H5 0.965, C21 1.353
C8: H3 1.082, C11 1.403, C20 1.384
C9: H2 1.082, C15 1.390, C20 1.392
C11: C1 1.399, C8 1.403, C22 1.463
C12: C14 1.205, H24 1.061
C14: C12 1.205, C16 1.460
C15: C1 1.393, C9 1.390, C16 1.515
C16: C14 1.460, C15 1.515, H18 1.093, H19 1.092
O17: C21 1.208
C20: H6 1.081, C8 1.384, C9 1.392
C21: O4 1.353, O17 1.208, C23 1.471
C22: H7 1.085, C11 1.463, C23 1.350
C23: H13 1.080, C21 1.471, C22 1.350

Double bonds: O17=C21, C22=C23
Triple bond: C12#C14
Aromatic bonds: C1:C11, C1:C15, C8:C11, C8:C20, C9:C15, C9:C20

SMILES: C#CCc1cccc(/C=C\C(=O)O)c1

Atoms in the order of the SMILES: C12, C14, C16, C15, C9, C20, C8, C11, C22, C23, C21, O17, O4, C1

{"atoms": ["F", "Cl", "C", "H", "H", "C", "C", "C", "C", "H", "H", "C", "H", "C", "H", "H", "C", "H", "C", "H", "C", "C", "C", "H", "H", "H"],
 "positions": [[0.544, 4.426, -0.373], [-1.858, -3.369, -3.604], [-1.472, -2.503, -2.155], [-1.816, 0.558, -0.776], [2.315, 4.132, 0.511], [1.195, 1.102, 0.126], [0.804, -0.499, 2.092], [-0.468, -2.437, 0.018], [-0.515, -0.342, 1.407], [2.079, 2.369, -1.274], [0.836, -0.492, 3.17], [-1.534, -0.482, -0.871], [-1.364, -0.163, 2.056], [-0.836, -1.102, 0.166], [1.417, 0.243, -0.498], [0.071, -2.933, 0.814], [1.372, 3.599, 0.388], [-2.388, -0.689, -2.838], [1.575, 2.305, -0.318], [0.904, 3.478, 1.362], [-1.855, -1.172, -2.032], [0.49, 0.799, 1.381], [-0.782, -3.144, -1.138], [1.536, -1.137, 1.615], [-0.496, -4.18, -1.251], [0.243, 1.635, 2.018]]}

Bonds of each atom but hydrogen, with their lengths:
F1: C17 1.396
Cl2: C3 1.732
C3: Cl2 1.732, C21 1.390, C23 1.386
C6: H15 1.085, C19 1.337, C22 1.471
C7: C9 1.495, H11 1.078, C22 1.513, H24 1.082
C8: C14 1.393, H16 1.082, C23 1.391
C9: C7 1.495, H13 1.084, C14 1.490, C22 1.521
C12: H4 1.082, C14 1.395, C21 1.388
C14: C8 1.393, C9 1.490, C12 1.395
C17: F1 1.396, H5 1.090, C19 1.488, H20 1.087
C19: C6 1.337, H10 1.083, C17 1.488
C21: C3 1.390, C12 1.388, H18 1.080
C22: C6 1.471, C7 1.513, C9 1.521, H26 1.080
C23: C3 1.386, C8 1.391, H25 1.081

Double bond: C6=C19
Aromatic bonds: C3:C21, C3:C23, C8:C14, C8:C23, C12:C14, C12:C21

SMILES: FC/C=C\[C@@H]1C[C@@H]1c1ccc(Cl)cc1

Atoms in the order of the SMILES: F1, C17, C19, C6, C22, C7, C9, C14, C8, C23, C3, Cl2, C21, C12